Relaxed molecules, computed positions (bohr). Atoms in the order of the SMILES, hydrogens last

COc1ccc(/C=N/OC(=O)CC=O)cc1

C7=N8 E: C6 and O9 on opposite sides

atom x y z
C1 6.175 -6.679 -0.702
O2 5.843 -5.334 1.590
C3 4.071 -3.490 1.620
C4 3.788 -2.210 3.908
C5 2.021 -0.298 4.116
C6 0.504 0.373 2.061
C7 -1.346 2.388 2.371
N8 -2.832 2.981 0.563
O9 -4.406 5.007 1.302
C10 -6.155 5.600 -0.504
O11 -7.525 7.354 -0.113
C12 -6.229 3.963 -2.838
C13 -3.750 3.783 -4.253
O14 -3.206 2.010 -5.573
C15 0.805 -0.913 -0.222
C16 2.575 -2.833 -0.454
H17 7.639 -8.062 -0.331
H18 4.439 -7.641 -1.256
H19 6.783 -5.423 -2.219
H20 4.968 -2.747 5.486
H21 1.807 0.688 5.896
H22 -1.451 3.385 4.164
H23 -7.635 4.814 -4.081
H24 -6.828 2.053 -2.363
H25 -2.480 5.429 -4.095
H26 -0.351 -0.405 -1.831
H27 2.774 -3.792 -2.240

FC(F)(F)OC=C=Cc1ccccc1

atom x y z
F1 1.431 -7.719 4.557
C2 1.669 -5.807 2.970
F3 -0.385 -4.363 3.152
F4 1.744 -6.721 0.629
O5 3.799 -4.557 3.604
C6 4.414 -2.378 2.251
C7 3.221 -1.475 0.296
C8 2.029 -0.501 -1.650
C9 -0.077 1.301 -1.495
C10 -1.078 2.070 0.825
C11 -3.072 3.768 0.905
C12 -4.099 4.717 -1.327
C13 -3.118 3.957 -3.640
C14 -1.116 2.255 -3.722
H15 6.072 -1.523 3.070
H16 2.611 -1.072 -3.533
H17 -0.291 1.320 2.555
H18 -3.838 4.346 2.707
H19 -5.655 6.037 -1.256
H20 -3.908 4.683 -5.378
H21 -0.355 1.659 -5.523

C=C(C)/C(CC#N)=N/O

C4=N8 E: C2 and O9 on opposite sides

atom x y z
C1 1.291 3.414 0.341
C2 1.619 0.960 -0.194
C3 4.000 -0.004 -1.390
C4 -0.387 -0.889 0.326
C5 -2.799 -0.110 1.639
C6 -4.534 1.190 -0.078
N7 -5.891 2.233 -1.433
N8 0.037 -3.168 -0.390
O9 -1.987 -4.776 0.120
H10 2.765 4.764 -0.074
H11 -0.432 4.151 1.146
H12 5.338 1.537 -1.641
H13 4.867 -1.467 -0.232
H14 3.601 -0.850 -3.222
H15 -3.741 -1.773 2.387
H16 -2.362 1.153 3.203
H17 -1.384 -6.366 -0.510

O=C(CCc1ccccc1)O/N=C\O

N12=C13 Z: O11 and O14 on the same side

atom x y z
O1 -3.983 -0.965 -4.031
C2 -2.079 -1.872 -3.219
C3 0.525 -1.532 -4.315
C4 1.473 1.152 -3.743
C5 1.554 1.673 -0.948
C6 3.412 0.569 0.567
C7 3.437 0.962 3.165
C8 1.596 2.470 4.287
C9 -0.264 3.575 2.797
C10 -0.285 3.171 0.197
O11 -1.920 -3.262 -1.055
N12 -4.339 -3.770 0.052
C13 -4.120 -3.477 2.438
O14 -2.120 -2.700 3.748
H15 0.390 -1.811 -6.349
H16 1.807 -2.930 -3.524
H17 3.352 1.370 -4.562
H18 0.226 2.507 -4.667
H19 4.852 -0.599 -0.296
H20 4.891 0.100 4.311
H21 1.607 2.772 6.307
H22 -1.706 4.737 3.655
H23 -1.751 4.014 -0.955
H24 -5.758 -3.914 3.574
H25 -0.797 -2.238 2.571

C/C(=C\[SiH3])[C@@H]1CO1

C2=C3 E: C5 and Si4 on opposite sides

atom x y z
C1 0.655 0.450 3.056
C2 0.417 -0.405 0.365
C3 -1.764 -0.619 -0.909
Si4 -4.953 0.089 0.366
C5 2.877 -0.993 -0.865
C6 3.914 0.645 -2.850
O7 2.842 -1.762 -3.437
H8 1.562 -1.006 4.201
H9 -1.172 0.878 3.895
H10 1.834 2.137 3.175
H11 -1.603 -1.271 -2.848
H12 -6.874 -0.897 -1.396
H13 -5.350 2.840 0.657
H14 -5.342 -1.088 2.868
H15 4.220 -2.025 0.297
H16 5.938 0.778 -3.112
H17 2.796 2.248 -3.458

[SiH3]/C=C/c1cccc(C2CC2)c1

C2=C3 E: Si1 and C4 on opposite sides

atom x y z
Si1 -7.888 -2.282 -3.851
C2 -5.606 -2.223 -1.205
C3 -3.373 -1.028 -1.387
C4 -1.408 -0.824 0.565
C5 -1.699 -1.806 3.002
C6 0.226 -1.540 4.757
C7 2.457 -0.300 4.116
C8 2.795 0.695 1.701
C9 5.185 2.006 1.057
C10 6.300 1.783 -1.558
C11 5.184 4.240 -0.714
C12 0.839 0.413 -0.045
H13 -6.795 -0.853 -5.984
H14 -10.318 -1.121 -3.109
H15 -8.421 -4.897 -4.669
H16 -6.073 -3.169 0.556
H17 -2.907 -0.089 -3.155
H18 -3.423 -2.763 3.529
H19 -0.005 -2.298 6.640
H20 3.945 -0.098 5.505
H21 6.530 2.092 2.593
H22 8.329 1.648 -1.712
H23 5.254 0.665 -2.907
H24 3.379 4.793 -1.494
H25 6.450 5.781 -0.292
H26 1.043 1.169 -1.938

N#CC[C@@H]1NC(=O)[C@@H]1CF

atom x y z
N1 3.366 -6.297 -0.603
C2 2.997 -4.197 -0.124
C3 2.390 -1.563 0.454
C4 -0.459 -1.252 0.719
N5 -1.881 -1.643 -1.619
C6 -3.038 0.675 -1.600
O7 -4.582 1.654 -2.937
C8 -1.557 1.469 0.782
C9 0.204 3.662 0.379
F10 1.795 3.899 2.456
H11 3.328 -1.007 2.197
H12 3.113 -0.385 -1.069
H13 -1.142 -2.415 2.276
H14 -2.279 -3.229 -2.597
H15 -2.779 1.811 2.400
H16 -0.863 5.408 0.180
H17 1.385 3.411 -1.289

C=C(C)C[C@@H](C=O)OC(C)=O

C5 [C@@H]: H19, C6, O8 clockwise seen from C4

atom x y z
C1 2.073 -3.834 0.820
C2 0.040 -2.486 1.462
C3 -0.309 -1.429 4.066
C4 -2.003 -1.961 -0.444
C5 -2.362 0.860 -0.965
C6 -3.957 2.189 1.004
O7 -5.852 1.285 1.877
O8 -0.019 2.212 -1.020
C9 1.443 1.803 -3.075
C10 3.931 3.123 -2.813
O11 0.778 0.536 -4.841
H12 3.540 -4.250 2.181
H13 2.304 -4.559 -1.077
H14 1.183 -2.070 5.328
H15 -2.131 -1.984 4.852
H16 -0.265 0.635 4.036
H17 -1.563 -2.908 -2.212
H18 -3.822 -2.657 0.238
H19 -3.313 1.090 -2.783
H20 -3.285 4.086 1.554
H21 4.938 2.344 -1.199
H22 5.027 2.857 -4.524
H23 3.628 5.126 -2.461